Effects of one substituent (computed, gas phase, 298.15 K, ±0.5 kcal/mol)

Bond dissociation enthalpy

substituent,molecule,product,bond dissociation enthalpy (kcal/mol)
4-chlorophenyl,CC(=O)OC1=CC(c2ccc(Cl)cc2)C1,CC(=O)OC1=C[C](c2ccc(Cl)cc2)C1 + [H],82.1
2-furyl,CC(=O)OC1=CC(c2ccco2)C1,CC(=O)OC1=C[C](c2ccco2)C1 + [H],82.1
4-methylphenyl,CC(=O)OC1=CC(c2ccc(C)cc2)C1,CC(=O)OC1=C[C](c2ccc(C)cc2)C1 + [H],82.2
cyano,CC(=O)OC1=CC(C#N)C1,CC(=O)OC1=C[C](C#N)C1 + [H],86.1
silyl,CC(=O)OC1=CC([SiH3])C1,CC(=O)OC1=C[C]([SiH3])C1 + [H],87.7
benzyl,CC(=O)OC1=CC(Cc2ccccc2)C1,CC(=O)OC1=C[C](Cc2ccccc2)C1 + [H],92.0
H,CC(=O)OC1=CCC1,CC(=O)OC1=C[CH]C1 + [H],92.7

substituent,molecule,product,bond dissociation enthalpy (kcal/mol)
4-methoxyphenyl,COc1ccc(C(Br)CCC=O)cc1,COc1ccc([CH]Br)cc1 + [CH2]CC=O,78.9
cyano,N#CC(Br)CCC=O,N#C[CH]Br + [CH2]CC=O,82.9
carbamoyl,NC(=O)C(Br)CCC=O,NC(=O)[CH]Br + [CH2]CC=O,84.7
acetamido,CC(=O)NC(Br)CCC=O,CC(=O)N[CH]Br + [CH2]CC=O,88.8
H,O=CCCCBr,[CH2]CC=O + [CH2]Br,90.4
2-hydroxyethyl,O=CCCC(Br)CCO,[CH2]CC=O + OCC[CH]Br,91.1

Proton affinity

substituent,molecule,product,proton affinity (kcal/mol)
H,C=CCCOC(C)=O,C=CCCOC(C)=[OH+],201.0
ethynyl,C#CCC(=O)OCCC=C,C#CCC(=[OH+])OCCC=C,204.2
phenyl,C=CCCOC(=O)Cc1ccccc1,C=CCCOC(=[OH+])Cc1ccccc1,206.0
methoxy,C=CCCOC(=O)COC,C=CCCOC(=[OH+])COC,208.4
oxiranyl,C=CCCOC(=O)CC1CO1,C=CCCOC(=[OH+])CC1CO1,209.0
acetyl,C=CCCOC(=O)CC(C)=O,C=CCCOC(=[OH+])CC(C)=O,213.5